**Isomers of C5H5FN2O2S (computed, isolated molecules, 298.15 K, ±2 kJ/mol)**

{"isomer": "CS(=O)(=O)c1cnc(F)cn1", "delta_h_relative_to_the_lowest_isomer_listed_kj_per_mol": 31}
{"isomer": "CS(=O)(=O)c1ccnc(F)n1", "delta_h_relative_to_the_lowest_isomer_listed_kj_per_mol": 1}
{"isomer": "CS(=O)(=O)c1ncc(F)cn1", "delta_h_relative_to_the_lowest_isomer_listed_kj_per_mol": 53}
{"isomer": "CS(=O)(=O)c1cnc(F)nc1", "delta_h_relative_to_the_lowest_isomer_listed_kj_per_mol": 0}
{"isomer": "CS(=O)(=O)c1nccc(F)n1", "delta_h_relative_to_the_lowest_isomer_listed_kj_per_mol": 17}
{"isomer": "CS(=O)(=O)c1ccc(F)nn1", "delta_h_relative_to_the_lowest_isomer_listed_kj_per_mol": 107}